Computed geometry and vibrations (isolated molecules, Å, at the energy minimum):

FC(F)/C=C/C=N/Cl, C4H4ClF2N:

Vibrational wavenumbers, cm⁻¹: 55, 93, 100, 180, 256, 295, 320, 485, 487, 531, 616, 760, 854, 973, 1003, 1083, 1096, 1166, 1194, 1257, 1317, 1346, 1375, 1424, 1620, 1714, 3106, 3120, 3182, 3185
Zero-point energy: 204.5 kJ/mol
Entropy at 298.15 K (vibrations below 60 cm^-1 counted as 60): 385.2 J/(mol K)
Rotational constants (GHz): 7.741, 0.456, 0.446

12
FC(F)/C=C/C=N/Cl
Cl -3.3317 0.9527 2.4236
F 2.8708 -0.4868 -0.6758
C -0.3926 -0.3027 0.1963
H 1.3482 -1.6273 -1.2629
N -2.3158 -0.1064 1.5217
C -1.3194 0.4930 0.9838
H 0.8982 1.2950 -0.3229
C 0.6735 0.2384 -0.3987
F 1.6973 -0.0808 -2.4676
H -1.1425 1.5606 1.0920
C 1.6218 -0.5750 -1.2041
H -0.6078 -1.3607 0.1148

CP(C)C1=CCC[C@H]1C=O, C8H13OP:

Vibrational wavenumbers, cm⁻¹: 44, 78, 82, 137, 158, 199, 217, 233, 261, 282, 294, 333, 419, 558, 596, 687, 732, 747, 769, 823, 827, 842, 882, 910, 924, 935, 966, 987, 1022, 1053, 1069, 1095, 1175, 1230, 1253, 1289, 1309, 1314, 1328, 1343, 1351, 1418, 1467, 1469, 1477, 1480, 1482, 1499, 1634, 1771, 2936, 3026, 3029, 3031, 3036, 3068, 3088, 3120, 3121, 3126, 3130, 3132, 3194
Zero-point energy: 505.3 kJ/mol
Entropy at 298.15 K (vibrations below 60 cm^-1 counted as 60): 442.3 J/(mol K)
Rotational constants (GHz): 1.832, 0.775, 0.680

23
CP(C)C1=CCC[C@H]1C=O
H 3.0750 0.1606 -0.0987
H -2.2592 -1.5836 0.0568
C 1.1174 -0.4626 -0.7200
H -3.6242 -0.4895 -0.2650
C -2.6069 -0.5525 0.1202
C 2.3123 -0.5670 0.1901
H -0.1535 2.6913 0.9825
H -2.6284 -0.2457 1.1650
H 1.1271 -0.8146 -1.7424
C 0.0715 0.1377 -0.1329
H 2.7768 -1.5521 0.1554
C 0.4623 0.5768 1.2779
C -1.4685 -0.3244 -2.4315
C 1.7216 -0.2440 1.5724
H -2.4542 -0.2809 -2.8929
H -1.1860 -1.3683 -2.2907
C 0.7183 2.0693 1.2526
P -1.5303 0.5876 -0.8446
H 1.4325 -1.1682 2.0713
H 2.4132 0.2991 2.2117
H -0.7607 0.1537 -3.1069
O 1.7905 2.5774 1.4755
H -0.3464 0.3999 1.9943

CC(C)(C)C/C=C\CCl, C8H15Cl:

Vibrational wavenumbers, cm⁻¹: 31, 49, 82, 161, 220, 241, 270, 279, 292, 327, 347, 398, 411, 418, 533, 556, 688, 763, 797, 896, 925, 943, 950, 954, 960, 988, 1013, 1047, 1059, 1104, 1175, 1223, 1237, 1277, 1284, 1291, 1326, 1343, 1402, 1404, 1429, 1439, 1485, 1487, 1490, 1494, 1500, 1513, 1516, 1523, 1707, 3022, 3023, 3024, 3029, 3077, 3095, 3098, 3099, 3100, 3104, 3108, 3114, 3149, 3166, 3178
Zero-point energy: 560.1 kJ/mol
Entropy at 298.15 K (vibrations below 60 cm^-1 counted as 60): 432.5 J/(mol K)
Rotational constants (GHz): 2.334, 0.671, 0.611

24
CC(C)(C)C/C=C\CCl
C 1.5730 0.4781 -1.7976
C 1.6823 -1.3912 -0.1575
C 0.9615 -0.0958 -0.5223
H 1.0679 1.3998 -2.0906
H -1.0450 -2.0789 0.4809
C -0.5334 -0.3639 -0.7949
C 1.1119 0.9137 0.6119
H -3.6567 1.0388 1.1393
H 1.3178 -1.7995 0.7852
H 2.7519 -1.2076 -0.0481
Cl -2.0591 1.7840 2.6721
H 2.6295 0.7056 -1.6498
H -1.0042 0.5834 -1.0623
H 0.6336 1.8616 0.3571
H -0.6055 -1.0071 -1.6768
H -2.5720 -1.0792 1.9587
H 0.6592 0.5487 1.5335
C -1.2613 -1.0268 0.3335
C -2.1349 -0.4689 1.1779
C -2.5743 0.9518 1.1608
H -2.1496 1.5184 0.3406
H 1.5487 -2.1466 -0.9341
H 1.4916 -0.2309 -2.6230
H 2.1669 1.1125 0.8054

N=CCC(F)F, C3H5F2N:

Vibrational wavenumbers, cm⁻¹: 64, 96, 228, 390, 458, 510, 571, 763, 903, 1008, 1076, 1115, 1123, 1155, 1223, 1293, 1315, 1401, 1422, 1435, 1474, 1697, 3066, 3075, 3105, 3141, 3467
Zero-point energy: 218.8 kJ/mol
Entropy at 298.15 K (vibrations below 60 cm^-1 counted as 60): 334.2 J/(mol K)
Rotational constants (GHz): 8.044, 2.021, 1.751

11
N=CCC(F)F
C 1.3049 0.2540 -0.3027
F 1.1646 0.2683 -1.6581
N -1.8472 0.5284 0.8814
H 0.3230 -1.5937 -0.0598
F 2.5152 -0.2966 -0.0345
H 0.3406 -0.5735 1.3986
H -2.7285 0.8546 0.4899
H -1.4613 -0.1226 -1.0564
H 1.3182 1.2871 0.0407
C 0.2122 -0.5767 0.3185
C -1.1417 -0.0292 -0.0177